## Computed heats of reaction (gas phase, 298.15 K, machine-learned potential, ±0.6 kcal/mol)

| reaction | type | ΔH (kcal/mol) | ΔG (kcal/mol) |
| --- | --- | --- | --- |
| O=CCC(O)C1CCC1 + chlorine (ClCl) -> O=CCC(O)C1CCC1Cl + hydrogen chloride (Cl) | chlorination of a saturated carbon | -33.7 | -33.1 |
| O=CCC(O)C1CCC1 + hydrogen ([H][H]) -> OCCC(O)C1CCC1 | hydrogenation of the C=O bond | -16.8 | -8.2 |
| O=CCC(O)C1CCC1 + hydrogen ([H][H]) -> CCC(C)C(O)CC=O | opening of the four-membered ring with hydrogen | -33.6 | -26.3 |
| O=CCC(O)C1CCC1 -> O=CCC=C1CCC1 + water (O) | loss of water | 13.1 | 0.6 |
| O=CCC(O)C1CCC1 + methylamine (CN) -> CN=CCC(O)C1CCC1 + water (O) | imine formation with methylamine | -6.0 | -4.7 |
| O=CCC(O)C1CCC1 + hydrogen ([H][H]) -> CCCCC(O)CC=O | opening of the four-membered ring with hydrogen | -33.2 | -26.5 |
| O=CCC(O)C1CCC1 + hydrogen cyanide (C#N) -> N#CC(O)CC(O)C1CCC1 | addition of hydrogen cyanide to the carbonyl group | -13.2 | -1.8 |
| O=CCC(O)C1CCC1 -> O=CCC(=O)C1CCC1 + hydrogen ([H][H]) | loss of hydrogen from the alcohol | 17.5 | 7.9 |
| O=CCC(O)C1CO1 + hydrogen cyanide (C#N) -> N#CC(O)CC(O)C1CO1 | addition of hydrogen cyanide to the carbonyl group | -14.1 | -2.7 |
| O=CCC(O)C1CO1 + hydrogen peroxide (OO) -> O=C(O)CC(O)C1CO1 + water (O) | oxidation of the C(=O)-H group with hydrogen peroxide | -88.9 | -87.6 |
| O=CCC(O)C1CO1 -> O=CCC=C1CO1 + water (O) | loss of water | 19.3 | 7.3 |
| O=CCC(O)C1CO1 + chlorine (ClCl) -> O=CC(Cl)C(O)C1CO1 + hydrogen chloride (Cl) | chlorination of a saturated carbon | -26.1 | -25.7 |
| O=CCC(O)C1CO1 + water (O) -> O=CCC(O)C(O)CO | opening of the epoxide with water | -25.4 | -13.8 |
| O=CCC(O)C1CO1 -> O=CC=CC1CO1 + water (O) | loss of water | 9.0 | -2.5 |
| O=CCC(O)C1CO1 + water (O) -> OC(O)CC(O)C1CO1 | hydration of the carbonyl group | -9.1 | 3.0 |
| O=CCC(O)C1CO1 + hydroxylamine (NO) -> ON=CCC(O)C1CO1 + water (O) | oxime formation | -13.0 | -11.6 |
| O=CCC(O)CF + methanol (CO) -> COC(O)CC(O)CF | addition of methanol to the carbonyl group | -12.3 | 0.5 |
| O=CCC(O)CF + hydrogen ([H][H]) -> OCCC(O)CF | hydrogenation of the C=O bond | -17.7 | -8.9 |
| O=CCC(O)CF + chlorine (ClCl) -> O=CCC(O)C(F)Cl + hydrogen chloride (Cl) | chlorination of a saturated carbon | -30.5 | -29.7 |
| O=CCC(O)CF + hydrogen peroxide (OO) -> O=C(O)CC(O)CF + water (O) | oxidation of the C(=O)-H group with hydrogen peroxide | -88.9 | -87.6 |
| O=CCC(O)CF + methylamine (CN) -> CN=CCC(O)CF + water (O) | imine formation with methylamine | -6.5 | -5.0 |
| O=CCC(O)CF -> O=CCC=CF + water (O) | loss of water | 12.2 | 0.4 |
| O=CCC(O)CF + water (O) -> OC(O)CC(O)CF | hydration of the carbonyl group | -7.8 | 4.1 |
| O=CCC(O)CF + hydrogen cyanide (C#N) -> N#CC(O)CC(O)CF | addition of hydrogen cyanide to the carbonyl group | -14.5 | -3.2 |
| OB(O)CC(O)C1CO1 -> O=C(CB(O)O)C1CO1 + hydrogen ([H][H]) | loss of hydrogen from the alcohol | 14.9 | 5.6 |
| OB(O)CC(O)C1CO1 -> OB(O)C=CC1CO1 + water (O) | loss of water | 12.2 | 0.8 |
| OB(O)CC(O)C1CO1 + methane (C) -> CCB(O)O + hydroxymethyloxirane (OCC1CO1) | exchange of groups with methane | 10.9 | 7.9 |
| OB(O)CC(O)C1CO1 + chlorine (ClCl) -> OB(O)CC(O)C1(Cl)CO1 + hydrogen chloride (Cl) | chlorination of a saturated carbon | -30.2 | -29.7 |
| OB(O)CC(O)C1CO1 -> OB(O)CC=C1CO1 + water (O) | loss of water | 20.6 | 8.6 |
| OB(O)CC(O)C1CO1 + methane (C) -> CB(O)O + CC(O)C1CO1 | exchange of groups with methane | 3.9 | 0.7 |
| OB(O)CC(O)C1CO1 + water (O) -> OCC(O)C(O)CB(O)O | opening of the epoxide with water | -20.9 | -10.6 |
| OB(O)CC(O)C1CO1 + chlorine (ClCl) -> OB(O)C(Cl)C(O)C1CO1 + hydrogen chloride (Cl) | chlorination of a saturated carbon | -26.0 | -26.1 |